# Length of the N:O bond by substituent (calculated, gas phase)

substituent: molecule, length of the N:O bond (Å)
methoxycarbonyl: COC(=O)c1cc(P(C)C)on1, 1.381
carbamoyl: CP(C)c1cc(C(N)=O)no1, 1.380
difluoromethyl: CP(C)c1cc(C(F)F)no1, 1.383
methoxy: COc1cc(P(C)C)on1, 1.400
chloro: CP(C)c1cc(Cl)no1, 1.391
H: CP(C)c1ccno1, 1.392
mercapto: CP(C)c1cc(S)no1, 1.399